## Calculated reaction thermochemistry (gas phase, 298.15 K, from a machine-learned potential, ±0.6 kcal/mol)

{"reaction": "COc1cc(C#N)on1 + O[N+](=O)[O-] (nitric acid) ⇌ COc1noc(C#N)c1[N+](=O)[O-] + O (water)", "type": "nitration of the aromatic ring with nitric acid", "delta_h_kcal_per_mol": -17.2, "gibbs_energy_of_reaction_kcal_per_mol": -16.0}
{"reaction": "COc1cc(C#N)on1 + C (methane) ⇌ C#N (hydrogen cyanide) + COc1cc(C)on1", "type": "exchange of groups with methane", "delta_h_kcal_per_mol": -0.1, "gibbs_energy_of_reaction_kcal_per_mol": -0.8}
{"reaction": "COc1cc(C#N)on1 + O (water) ⇌ COc1cc(C(N)=O)on1", "type": "addition of water to the C≡N bond", "delta_h_kcal_per_mol": -23.6, "gibbs_energy_of_reaction_kcal_per_mol": -12.6}
{"reaction": "COc1cc(C#N)on1 + ClCl (chlorine) ⇌ COc1noc(C#N)c1Cl + Cl (hydrogen chloride)", "type": "chlorination of the aromatic ring", "delta_h_kcal_per_mol": -23.0, "gibbs_energy_of_reaction_kcal_per_mol": -22.7}
{"reaction": "COc1cc(C=O)no1 + NO (hydroxylamine) ⇌ COc1cc(C=NO)no1 + O (water)", "type": "oxime formation", "delta_h_kcal_per_mol": -14.7, "gibbs_energy_of_reaction_kcal_per_mol": -13.3}
{"reaction": "COc1cc(C=O)no1 + C#N (hydrogen cyanide) ⇌ COc1cc(C(O)C#N)no1", "type": "addition of hydrogen cyanide to the carbonyl group", "delta_h_kcal_per_mol": -10.6, "gibbs_energy_of_reaction_kcal_per_mol": 0.2}
{"reaction": "COc1cc(C=O)no1 + ClCl (chlorine) ⇌ O=Cc1cc(OCCl)on1 + Cl (hydrogen chloride)", "type": "chlorination of a saturated carbon", "delta_h_kcal_per_mol": -27.7, "gibbs_energy_of_reaction_kcal_per_mol": -27.1}
{"reaction": "COc1cc(C=O)no1 + O (water) ⇌ COc1cc(C(O)O)no1", "type": "hydration of the carbonyl group", "delta_h_kcal_per_mol": -5.4, "gibbs_energy_of_reaction_kcal_per_mol": 5.8}
{"reaction": "COc1cc(CN)no1 + ClCl (chlorine) ⇌ COc1cc(C(N)Cl)no1 + Cl (hydrogen chloride)", "type": "chlorination of a saturated carbon", "delta_h_kcal_per_mol": -32.1, "gibbs_energy_of_reaction_kcal_per_mol": -31.3}
{"reaction": "COc1cc(CN)no1 + ClCl (chlorine) ⇌ NCc1cc(OCCl)on1 + Cl (hydrogen chloride)", "type": "chlorination of a saturated carbon", "delta_h_kcal_per_mol": -28.3, "gibbs_energy_of_reaction_kcal_per_mol": -27.6}
{"reaction": "COc1cc(CN)no1 + C (methane) ⇌ CN (methylamine) + COc1cc(C)no1", "type": "exchange of groups with methane", "delta_h_kcal_per_mol": 3.5, "gibbs_energy_of_reaction_kcal_per_mol": 1.6}
{"reaction": "COc1cc(CN)no1 + ClCl (chlorine) ⇌ COc1onc(CN)c1Cl + Cl (hydrogen chloride)", "type": "chlorination of the aromatic ring", "delta_h_kcal_per_mol": -24.2, "gibbs_energy_of_reaction_kcal_per_mol": -24.3}
{"reaction": "COc1cc(Cl)no1 + ClCl (chlorine) ⇌ COc1onc(Cl)c1Cl + Cl (hydrogen chloride)", "type": "chlorination of the aromatic ring", "delta_h_kcal_per_mol": -22.8, "gibbs_energy_of_reaction_kcal_per_mol": -22.7}
{"reaction": "COc1cc(Cl)no1 + O[N+](=O)[O-] (nitric acid) ⇌ COc1onc(Cl)c1[N+](=O)[O-] + O (water)", "type": "nitration of the aromatic ring with nitric acid", "delta_h_kcal_per_mol": -20.7, "gibbs_energy_of_reaction_kcal_per_mol": -19.5}
{"reaction": "COc1cc(Cl)no1 + ClCl (chlorine) ⇌ ClCOc1cc(Cl)no1 + Cl (hydrogen chloride)", "type": "chlorination of a saturated carbon", "delta_h_kcal_per_mol": -27.8, "gibbs_energy_of_reaction_kcal_per_mol": -27.2}
{"reaction": "COc1cc(N)no1 + O[N+](=O)[O-] (nitric acid) ⇌ COc1onc(N)c1[N+](=O)[O-] + O (water)", "type": "nitration of the aromatic ring with nitric acid", "delta_h_kcal_per_mol": -28.3, "gibbs_energy_of_reaction_kcal_per_mol": -26.8}
{"reaction": "COc1cc(N)no1 + ClCl (chlorine) ⇌ COc1onc(N)c1Cl + Cl (hydrogen chloride)", "type": "chlorination of the aromatic ring", "delta_h_kcal_per_mol": -24.8, "gibbs_energy_of_reaction_kcal_per_mol": -24.8}
{"reaction": "COc1cc(N)no1 + ClCl (chlorine) ⇌ Nc1cc(OCCl)on1 + Cl (hydrogen chloride)", "type": "chlorination of a saturated carbon", "delta_h_kcal_per_mol": -28.4, "gibbs_energy_of_reaction_kcal_per_mol": -27.9}
{"reaction": "COc1cc(N)on1 + ClCl (chlorine) ⇌ Nc1cc(OCCl)no1 + Cl (hydrogen chloride)", "type": "chlorination of a saturated carbon", "delta_h_kcal_per_mol": -28.4, "gibbs_energy_of_reaction_kcal_per_mol": -27.9}
{"reaction": "COc1cc(N)on1 + O[N+](=O)[O-] (nitric acid) ⇌ COc1noc(N)c1[N+](=O)[O-] + O (water)", "type": "nitration of the aromatic ring with nitric acid", "delta_h_kcal_per_mol": -29.8, "gibbs_energy_of_reaction_kcal_per_mol": -28.7}
{"reaction": "COc1cc(N)on1 + ClCl (chlorine) ⇌ COc1noc(N)c1Cl + Cl (hydrogen chloride)", "type": "chlorination of the aromatic ring", "delta_h_kcal_per_mol": -24.9, "gibbs_energy_of_reaction_kcal_per_mol": -24.6}
{"reaction": "COc1cc(S)no1 + ClCl (chlorine) ⇌ COc1onc(S)c1Cl + Cl (hydrogen chloride)", "type": "chlorination of the aromatic ring", "delta_h_kcal_per_mol": -23.6, "gibbs_energy_of_reaction_kcal_per_mol": -23.5}
{"reaction": "COc1cc(S)no1 + ClCl (chlorine) ⇌ Sc1cc(OCCl)on1 + Cl (hydrogen chloride)", "type": "chlorination of a saturated carbon", "delta_h_kcal_per_mol": -28.0, "gibbs_energy_of_reaction_kcal_per_mol": -27.5}
{"reaction": "COc1cc(S)no1 + O[N+](=O)[O-] (nitric acid) ⇌ COc1onc(S)c1[N+](=O)[O-] + O (water)", "type": "nitration of the aromatic ring with nitric acid", "delta_h_kcal_per_mol": -24.5, "gibbs_energy_of_reaction_kcal_per_mol": -23.0}
{"reaction": "COc1cc(SC)no1 + OO (hydrogen peroxide) ⇌ COc1cc(S(C)=O)no1 + O (water)", "type": "oxidation of the sulfur atom with hydrogen peroxide", "delta_h_kcal_per_mol": -46.2, "gibbs_energy_of_reaction_kcal_per_mol": -44.7}
{"reaction": "COc1cc(SC)no1 + O[N+](=O)[O-] (nitric acid) ⇌ COc1onc(SC)c1[N+](=O)[O-] + O (water)", "type": "nitration of the aromatic ring with nitric acid", "delta_h_kcal_per_mol": -24.7, "gibbs_energy_of_reaction_kcal_per_mol": -23.2}
{"reaction": "COc1cc(SC)no1 + ClCl (chlorine) ⇌ CSc1cc(OCCl)on1 + Cl (hydrogen chloride)", "type": "chlorination of a saturated carbon", "delta_h_kcal_per_mol": -28.1, "gibbs_energy_of_reaction_kcal_per_mol": -27.4}
{"reaction": "COc1cc(SC)no1 + ClCl (chlorine) ⇌ COc1onc(SC)c1Cl + Cl (hydrogen chloride)", "type": "chlorination of the aromatic ring", "delta_h_kcal_per_mol": -23.7, "gibbs_energy_of_reaction_kcal_per_mol": -23.6}